Bond lengths and angles of COC(=O)[C@@H]1O[C@@H]1C(N)=O, computed (isolated molecules, atoms numbered as in the SMILES, hydrogens last):

bond: length (Å)
C1-O2: 1.435
O2-C3: 1.334
C3=O4: 1.203
C3-C5: 1.497
C5-O6: 1.415
O6-C7: 1.422
C7-C8: 1.506
C8-N9: 1.348
C8=O10: 1.216
C7-C5: 1.477
C1-H11: 1.086
C1-H12: 1.086
C1-H13: 1.083
C5-H14: 1.083
C7-H15: 1.083
N9-H16: 1.004
N9-H17: 1.006

angle: value (degrees)
C1-O2-C3: 114.6
O2-C3-O4: 124.9
O2-C3-C5: 109.8
O4-C3-C5: 125.3
C3-C5-O6: 116.0
C3-C5-C7: 121.6
O6-C5-C7: 58.9
C5-O6-C7: 62.7
O6-C7-C8: 119.1
O6-C7-C5: 58.4
C8-C7-C5: 123.4
C7-C8-N9: 115.7
C7-C8-O10: 119.0
N9-C8-O10: 125.3